**Acidities (computed, isolated molecules, 298.15 K, ±1.9 kJ/mol)**

N#CC1CC(Br)CO1:

ion formed: atom; deprotonation enthalpy (kJ/mol)
N#C[C-]1CC(Br)CO1: C; 1529

C=CCN=CCC#N:

C=CCN=C[CH-]C#N: C; 1438

OCc1ccnnc1:

[O-]Cc1ccnnc1: O; 1495

CC1NCCC1C(N)=O:

CC1NCCC1C([NH-])=O: N; 1498
CC1[N-]CCC1C(N)=O: N; 1558
CC1NCC[C-]1C(N)=O: C; 1559

CN(C)CC#CCC=O:

CN(C)CC#C[CH-]C=O: C; 1445

C1CC2CONC2CS1:

C1CC2CO[N-]C2CS1: N; 1581

COC(=O)CCC#N:

COC(=O)[CH-]CC#N: C; 1502
COC(=O)C[CH-]C#N: C; 1541

CC(CF)CCN:

CC(CF)CC[NH-]: N; 1632